Reaction thermochemistry (computed, gas phase, 298.15 K, ±0.6 kcal/mol)

reaction: type | ΔH (kcal/mol) | ΔG (kcal/mol) | log10 K
- C#CN1C=CCC1 + hydrogen chloride (Cl) = C#CN1CCCC1Cl: addition of hydrogen chloride to the C=C bond | -15.9 | -5.5 | 4.0
- C#CN1C=CCC1 + chlorine (ClCl) = C#CN1C=CC(Cl)C1 + hydrogen chloride (Cl): chlorination of a saturated carbon | -30.7 | -30.3 | 22.2
- C#CN1C=CCC1 + hydrogen bromide (Br) = C#CN1CCC(Br)C1: addition of hydrogen bromide to the C=C bond | -13.4 | -2.5 | 1.8
- C#CN1C=CCC1 + water (O) = C#CN1CCC(O)C1: addition of water to the C=C bond | -7.6 | 3.5 | -2.6
- C=CC(C#N)CCO + methane (C) = C=CC(C#N)CC + methanol (CO): exchange of groups with methane | 6.3 | 4.4 | -3.2
- C=CC(C#N)CCO + bromine (BrBr) = N#CC(CCO)C(Br)CBr: addition of bromine to the C=C bond | -27.6 | -16.0 | 11.7
- C=CC(C#N)CCO + chlorine (ClCl) = C=CC(C#N)CC(O)Cl + hydrogen chloride (Cl): chlorination of a saturated carbon | -33.5 | -32.8 | 24.0
- C=CC(C#N)CCO + hydrogen bromide (Br) = N#CC(CCO)CCBr: addition of hydrogen bromide to the C=C bond | -17.0 | -6.5 | 4.8
- C[Si](C)(C)C1COO1 + chlorine (ClCl) = C[Si](C)(C)C1(Cl)COO1 + hydrogen chloride (Cl): chlorination of a saturated carbon | -35.0 | -34.1 | 25.0
- C[Si](C)(C)C1COO1 + chlorine (ClCl) = C[Si](C)(C)C1OOC1Cl + hydrogen chloride (Cl): chlorination of a saturated carbon | -33.5 | -32.9 | 24.1
- NCC1COC1=O + chlorine (ClCl) = NCC1C(=O)OC1Cl + hydrogen chloride (Cl): chlorination of a saturated carbon | -30.5 | -30.0 | 22.0
- NCC1COC1=O + chlorine (ClCl) = NCC1(Cl)COC1=O + hydrogen chloride (Cl): chlorination of a saturated carbon | -27.7 | -27.2 | 19.9
- NCC1COC1=O + methane (C) = CC1COC1=O + methylamine (CN): exchange of groups with methane | 5.6 | 3.5 | -2.5
- O=CC1COC(Cl)C1 + hydroxylamine (NO) = ON=CC1COC(Cl)C1 + water (O): oxime formation | -13.4 | -11.9 | 8.7
- O=CC1COC(Cl)C1 + methane (C) = formaldehyde (C=O) + CC1COC(Cl)C1: exchange of groups with methane | 9.1 | 7.7 | -5.6
- O=CC1COC(Cl)C1 + hydrogen cyanide (C#N) = N#CC(O)C1COC(Cl)C1: addition of hydrogen cyanide to the carbonyl group | -13.8 | -2.7 | 2.0
- O=CC1COC(Cl)C1 + water (O) = O=CC1COC(O)C1 + hydrogen chloride (Cl): exchange of chlorine for hydroxyl | -0.4 | 0.2 | -0.1
- CC(=O)C=CN(C)C + methane (C) = ethane (CC) + CN(C)C=CC=O: exchange of groups with methane | 8.2 | 8.0 | -5.9
- CC(=O)C=CN(C)C + chlorine (ClCl) = CN(C)C=CC(=O)CCl + hydrogen chloride (Cl): chlorination of a saturated carbon | -26.4 | -25.9 | 19.0
- CC(=O)C=CN(C)C + hydrogen bromide (Br) = CC(=O)C(Br)CN(C)C: addition of hydrogen bromide to the C=C bond | -4.9 | 6.7 | -4.9
- CC(=O)C=CN(C)C + hydrogen chloride (Cl) = CC(=O)CC(Cl)N(C)C: addition of hydrogen chloride to the C=C bond | -9.5 | 1.9 | -1.4
- C#CC(C)CCO + hydrogen ([H][H]) = C=CC(C)CCO: hydrogenation of the C#C bond to C=C | -40.0 | -30.6 | 22.4
- C#CC(C)CCO + chlorine (ClCl) = C#CC(C)(Cl)CCO + hydrogen chloride (Cl): chlorination of a saturated carbon | -28.5 | -27.3 | 20.0
- C#CC(C)CCO + methane (C) = acetylene (C#C) + CC(C)CCO: exchange of groups with methane | 8.0 | 8.1 | -5.9
- C#CC(C)CCO = C#CC(C)CC=O + hydrogen ([H][H]): loss of hydrogen from the alcohol | 17.4 | 8.9 | -6.6
- Nc1cc([N+](=O)[O-])on1 + chlorine (ClCl) = Nc1noc([N+](=O)[O-])c1Cl + hydrogen chloride (Cl): chlorination of the aromatic ring | -23.0 | -22.5 | 16.5
- Nc1cc([N+](=O)[O-])on1 + 3 hydrogen ([H][H]) = Nc1cc(N)on1 + 2 water (O): reduction of the nitro group with hydrogen | -121.0 | -117.6 | 86.2
- Nc1cc([N+](=O)[O-])on1 + nitric acid (O[N+](=O)[O-]) = Nc1noc([N+](=O)[O-])c1[N+](=O)[O-] + water (O): nitration of the aromatic ring with nitric acid | -18.2 | -16.6 | 12.2
- N#CC1CCCC1N + chlorine (ClCl) = N#CC1CCCC1(N)Cl + hydrogen chloride (Cl): chlorination of a saturated carbon | -35.1 | -34.3 | 25.1
- N#CC1CCCC1N + chlorine (ClCl) = N#CC1CCC(Cl)C1N + hydrogen chloride (Cl): chlorination of a saturated carbon | -31.1 | -30.5 | 22.3
- N#CC1CCCC1N + water (O) = NC(=O)C1CCCC1N: addition of water to the C≡N bond | -19.1 | -7.4 | 5.4
- N#CC1CCCC1N + methane (C) = hydrogen cyanide (C#N) + CC1CCCC1N: exchange of groups with methane | 10.8 | 10.1 | -7.4
- CC(=O)Nc1cscn1 + chlorine (ClCl) = O=C(CCl)Nc1cscn1 + hydrogen chloride (Cl): chlorination of a saturated carbon | -26.3 | -25.2 | 18.5
- CC(=O)Nc1cscn1 + chlorine (ClCl) = CC(=O)Nc1ncsc1Cl + hydrogen chloride (Cl): chlorination of the aromatic ring | -19.5 | -18.7 | 13.7
- CC(=O)Nc1cscn1 + methane (C) = ethane (CC) + O=CNc1cscn1: exchange of groups with methane | 9.0 | 8.9 | -6.5
- CC(=O)Nc1cscn1 + chlorine (ClCl) = CC(=O)Nc1csc(Cl)n1 + hydrogen chloride (Cl): chlorination of the aromatic ring | -26.5 | -26.0 | 19.1
- CC#CNC(=S)NC + methane (C) = C#CNC(=S)NC + ethane (CC): exchange of groups with methane | 6.8 | 7.1 | -5.2
- CC#CNC(=S)NC + chlorine (ClCl) = CNC(=S)NC#CCCl + hydrogen chloride (Cl): chlorination of a saturated carbon | -24.5 | -23.4 | 17.1
- CC#CNC(=S)NC + chlorine (ClCl) = CC#CNC(=S)NCCl + hydrogen chloride (Cl): chlorination of a saturated carbon | -27.0 | -26.6 | 19.5
- CC#CNC(=S)NC + hydrogen ([H][H]) = CC=CNC(=S)NC: hydrogenation of the C#C bond to C=C | -42.9 | -33.2 | 24.3
- CSc1ncc(S)cn1 + hydrogen peroxide (OO) = CS(=O)c1ncc(S)cn1 + water (O): oxidation of the sulfur atom with hydrogen peroxide | -43.1 | -41.9 | 30.7
- CSc1ncc(S)cn1 + chlorine (ClCl) = CSc1ncc(S)c(Cl)n1 + hydrogen chloride (Cl): chlorination of the aromatic ring | -30.8 | -30.4 | 22.3
- CSc1ncc(S)cn1 + nitric acid (O[N+](=O)[O-]) = CSc1ncc(S)c([N+](=O)[O-])n1 + water (O): nitration of the aromatic ring with nitric acid | -25.4 | -23.6 | 17.3